## Enthalpies of isomers of C7H14N2O, computed (isolated molecules, 298.15 K, machine-learned potential, ±0.8 kJ/mol)

isomer,enthalpy above the lowest of these (kJ/mol)
CN(C)CN(C)/C=C\C=O,26.2
CN(C)CN(C)/C=C/C=O,0.0